Reaction energies, calculated (gas phase, 298.15 K, machine-learned potential, ±0.03 eV)

| reaction | type | heat of reaction (eV) |
| --- | --- | --- |
| CC(=O)CN1C=CC=CC1 + hydrogen bromide (Br) = CC(=O)CN1CC=CCC1Br | addition of hydrogen bromide to the C=C bond | -0.720 |
| CC(=O)CN1C=CC=CC1 + hydrogen cyanide (C#N) = CC(O)(C#N)CN1C=CC=CC1 | addition of hydrogen cyanide to the carbonyl group | -0.575 |
| CC(=O)CN1C=CC=CC1 + hydrogen chloride (Cl) = CC(=O)CN1C=CCC(Cl)C1 | addition of hydrogen chloride to the C=C bond | -0.535 |
| CC(=O)CN1C=CC=CC1 + chlorine (ClCl) = CC(=O)C(Cl)N1C=CC=CC1 + hydrogen chloride (Cl) | chlorination of a saturated carbon | -1.286 |
| CC(=O)CN1C=CC=CC1 + hydrogen ([H][H]) = CC(O)CN1C=CC=CC1 | hydrogenation of the C=O bond | -0.728 |
| CC(=O)CN1C=CC=CC1 + ethylene (C=C) = CC(=O)CN1CC2C=CC1CC2 | Diels-Alder reaction with ethylene | -1.194 |
| CC(=O)CN1C=CC=CC1 + methanol (CO) = COC(C)(O)CN1C=CC=CC1 | addition of methanol to the carbonyl group | -0.484 |
| CC(=O)CN1C=CC=CC1 + methylamine (CN) = CN=C(C)CN1C=CC=CC1 + water (O) | imine formation with methylamine | -0.034 |
| CC(=O)ON1C=CC=CC1 + water (O) = CC(=O)ON1C=CCC(O)C1 | addition of water to the C=C bond | -0.427 |
| CC(=O)ON1C=CC=CC1 + bromine (BrBr) = CC(=O)ON1C=CC(Br)C(Br)C1 | addition of bromine to the C=C bond | -1.174 |
| CC(=O)ON1C=CC=CC1 + water (O) = CC(=O)ON1CC=CC(O)C1 | addition of water to the C=C bond | -0.332 |
| CC(=O)ON1C=CC=CC1 + methane (C) = ethane (CC) + O=CON1C=CC=CC1 | exchange of groups with methane | 0.434 |
| CC(=O)ON1C=CC=CC1 + hydrogen ([H][H]) = CC(=O)ON1CC=CCC1 | hydrogenation of the C=C bond | -1.094 |
| CC(=O)ON1C=CC=CC1 + hydrogen chloride (Cl) = CC(=O)ON1CC=CC(Cl)C1 | addition of hydrogen chloride to the C=C bond | -0.466 |
| CC(=O)ON1C=CC=CC1 + hydrogen chloride (Cl) = CC(=O)ON1C=CC(Cl)CC1 | addition of hydrogen chloride to the C=C bond | -0.641 |
| CC(=O)ON1C=CC=CC1 + hydrogen bromide (Br) = CC(=O)ON1C=CCC(Br)C1 | addition of hydrogen bromide to the C=C bond | -0.670 |
| CC(C)N1C=CC=CC1 + chlorine (ClCl) = CC(C)(Cl)N1C=CC=CC1 + hydrogen chloride (Cl) | chlorination of a saturated carbon | -1.481 |
| CC(C)N1C=CC=CC1 + hydrogen ([H][H]) = CC(C)N1C=CCCC1 | hydrogenation of the C=C bond | -1.113 |
| CC(C)N1C=CC=CC1 + hydrogen ([H][H]) = CC(C)N1CC=CCC1 | hydrogenation of the C=C bond | -0.888 |
| CC(C)N1C=CC=CC1 + methane (C) = ethane (CC) + CCN1C=CC=CC1 | exchange of groups with methane | 0.195 |
| CC(C)N1C=CC=CC1 + bromine (BrBr) = CC(C)N1C=CC(Br)C(Br)C1 | addition of bromine to the C=C bond | -1.289 |
| CC(C)N1C=CC=CC1 + hydrogen chloride (Cl) = CC(C)N1C=CC(Cl)CC1 | addition of hydrogen chloride to the C=C bond | -0.650 |
| CC(C)N1C=CC=CC1 + hydrogen bromide (Br) = CC(C)N1CC=CC(Br)C1 | addition of hydrogen bromide to the C=C bond | -0.424 |
| CCN1C=CC=CC1 + hydrogen chloride (Cl) = CCN1CC=CCC1Cl | addition of hydrogen chloride to the C=C bond | -0.604 |
| CCN1C=CC=CC1 + water (O) = CCN1CC=CCC1O | addition of water to the C=C bond | -0.342 |
| CCN1C=CC=CC1 + water (O) = CCN1C=CC(O)CC1 | addition of water to the C=C bond | -0.400 |
| CCN1C=CC=CC1 + ethylene (C=C) = CCN1CC2C=CC1CC2 | Diels-Alder reaction with ethylene | -1.185 |
| CCN1C=CC=CC1 + chlorine (ClCl) = CC(Cl)N1C=CC=CC1 + hydrogen chloride (Cl) | chlorination of a saturated carbon | -1.506 |
| CCN1C=CC=CC1 + hydrogen bromide (Br) = CCN1CC=CCC1Br | addition of hydrogen bromide to the C=C bond | -0.745 |
| CCN1C=CC=CC1 + hydrogen ([H][H]) = CCN1C=CCCC1 | hydrogenation of the C=C bond | -1.118 |
| CCN1C=CC=CC1 + hydrogen chloride (Cl) = CCN1C=CCC(Cl)C1 | addition of hydrogen chloride to the C=C bond | -0.578 |
| CN1C=CC=CC1 + water (O) = CN1C=CCC(O)C1 | addition of water to the C=C bond | -0.400 |
| CN1C=CC=CC1 + chlorine (ClCl) = ClCN1C=CC=CC1 + hydrogen chloride (Cl) | chlorination of a saturated carbon | -1.422 |
| CN1C=CC=CC1 + hydrogen bromide (Br) = CN1C=CCC(Br)C1 | addition of hydrogen bromide to the C=C bond | -0.648 |
| CN1C=CC=CC1 + hydrogen ([H][H]) = CN1CC=CCC1 | hydrogenation of the C=C bond | -0.941 |
| CN1C=CC=CC1 + bromine (BrBr) = CN1C=CC(Br)C(Br)C1 | addition of bromine to the C=C bond | -1.246 |
| CN1C=CC=CC1 + chlorine (ClCl) = CN1C=CC=CC1Cl + hydrogen chloride (Cl) | chlorination of a saturated carbon | -1.748 |
| CN1C=CC=CC1 + water (O) = CN1CC=CC(O)C1 | addition of water to the C=C bond | -0.197 |
| CN1C=CC=CC1 + hydrogen chloride (Cl) = CN1CC=CCC1Cl | addition of hydrogen chloride to the C=C bond | -0.608 |
| COC(=O)N1C=CC=CC1 + hydrogen chloride (Cl) = COC(=O)N1CC=CC(Cl)C1 | addition of hydrogen chloride to the C=C bond | -0.379 |
| COC(=O)N1C=CC=CC1 + bromine (BrBr) = COC(=O)N1CC=CC(Br)C1Br | addition of bromine to the C=C bond | -1.113 |
| COC(=O)N1C=CC=CC1 + hydrogen ([H][H]) = COC(=O)N1C=CCCC1 | hydrogenation of the C=C bond | -1.192 |
| COC(=O)N1C=CC=CC1 + ethylene (C=C) = COC(=O)N1CC2C=CC1CC2 | Diels-Alder reaction with ethylene | -1.316 |
| COC(=O)N1C=CC=CC1 + hydrogen ([H][H]) = COC(=O)N1CC=CCC1 | hydrogenation of the C=C bond | -0.991 |
| COC(=O)N1C=CC=CC1 + bromine (BrBr) = COC(=O)N1C=CC(Br)C(Br)C1 | addition of bromine to the C=C bond | -1.255 |
| COC(=O)N1C=CC=CC1 + hydrogen chloride (Cl) = COC(=O)N1CC=CCC1Cl | addition of hydrogen chloride to the C=C bond | -0.498 |
| COC(=O)N1C=CC=CC1 + hydrogen bromide (Br) = COC(=O)N1C=CCC(Br)C1 | addition of hydrogen bromide to the C=C bond | -0.679 |